# Computed conformers (gas phase, atoms numbered as in the SMILES, hydrogens last, ±0.1 kcal/mol)

## CC(=O)NCNC(=O)CO

{"conformer": "1", "shape": "C1-C2-N4-C5 -175°; C2-N4-C5-N6 67°; N4-C5-N6-C7 73°; C5-N6-C7-O8 8°; N6-C7-C9-O10 180°; hydrogen bond O10-H···O8 2.00 Å", "energy_above_the_lowest_kcal_per_mol": 0.00}
{"conformer": "2", "shape": "C1-C2-N4-C5 174°; C2-N4-C5-N6 -66°; N4-C5-N6-C7 -74°; C5-N6-C7-O8 -8°; N6-C7-C9-O10 -178°; hydrogen bond O10-H···O8 2.00 Å", "energy_above_the_lowest_kcal_per_mol": 0.00}
{"conformer": "3", "shape": "C1-C2-N4-C5 172°; C2-N4-C5-N6 -66°; N4-C5-N6-C7 -71°; C5-N6-C7-O8 -8°; N6-C7-C9-O10 -176°; hydrogen bond O10-H···O8 2.00 Å", "energy_above_the_lowest_kcal_per_mol": 0.14}
{"conformer": "4", "shape": "C1-C2-N4-C5 173°; C2-N4-C5-N6 -73°; N4-C5-N6-C7 -69°; C5-N6-C7-O8 -7°; N6-C7-C9-O10 3°", "energy_above_the_lowest_kcal_per_mol": 1.15}
{"conformer": "5", "shape": "C1-C2-N4-C5 170°; C2-N4-C5-N6 -74°; N4-C5-N6-C7 -68°; C5-N6-C7-O8 -4°; N6-C7-C9-O10 -1°", "energy_above_the_lowest_kcal_per_mol": 1.31}

## CC(=O)NCNC(=O)COP(=O)(O)O

{"conformer": "1", "shape": "C1-C2-N4-C5 167°; C2-N4-C5-N6 -60°; N4-C5-N6-C7 -53°; C5-N6-C7-O8 -17°; N6-C7-C9-O10 -68°; hydrogen bond N6-H···O12 1.92 Å; hydrogen bond O14-H···O3 1.68 Å", "energy_above_the_lowest_kcal_per_mol": 0.00}
{"conformer": "2", "shape": "C1-C2-N4-C5 165°; C2-N4-C5-N6 -59°; N4-C5-N6-C7 -70°; C5-N6-C7-O8 -18°; N6-C7-C9-O10 -157°; hydrogen bond O13-H···O8 1.89 Å", "energy_above_the_lowest_kcal_per_mol": 3.17}

## CC(=O)NCNC(=O)CP(C)C

{"conformer": "1", "shape": "C1-C2-N4-C5 173°; C2-N4-C5-N6 -66°; N4-C5-N6-C7 -71°; C5-N6-C7-O8 -8°; N6-C7-C9-P10 -105°", "energy_above_the_lowest_kcal_per_mol": 0.00}
{"conformer": "2", "shape": "C1-C2-N4-C5 174°; C2-N4-C5-N6 -70°; N4-C5-N6-C7 -64°; C5-N6-C7-O8 -8°; N6-C7-C9-P10 -89°", "energy_above_the_lowest_kcal_per_mol": 0.44}
{"conformer": "3", "shape": "C1-C2-N4-C5 174°; C2-N4-C5-N6 -69°; N4-C5-N6-C7 -69°; C5-N6-C7-O8 -9°; N6-C7-C9-P10 102°", "energy_above_the_lowest_kcal_per_mol": 0.88}
{"conformer": "4", "shape": "C1-C2-N4-C5 173°; C2-N4-C5-N6 -73°; N4-C5-N6-C7 -63°; C5-N6-C7-O8 -8°; N6-C7-C9-P10 -51°", "energy_above_the_lowest_kcal_per_mol": 0.98}
{"conformer": "5", "shape": "C1-C2-N4-C5 174°; C2-N4-C5-N6 -66°; N4-C5-N6-C7 -72°; C5-N6-C7-O8 -10°; N6-C7-C9-P10 -117°", "energy_above_the_lowest_kcal_per_mol": 1.99}

## CC(=O)NCNC(=O)Cc1ccc([N+](=O)[O-])cc1

{"conformer": "1", "shape": "C1-C2-N4-C5 169°; C2-N4-C5-N6 -60°; N4-C5-N6-C7 -67°; C5-N6-C7-O8 -19°; N6-C7-C9-C10 -91°", "energy_above_the_lowest_kcal_per_mol": 0.00}
{"conformer": "2", "shape": "C1-C2-N4-C5 175°; C2-N4-C5-N6 -65°; N4-C5-N6-C7 -70°; C5-N6-C7-O8 -11°; N6-C7-C9-C10 -39°", "energy_above_the_lowest_kcal_per_mol": 1.11}
{"conformer": "3", "shape": "C1-C2-N4-C5 -174°; C2-N4-C5-N6 66°; N4-C5-N6-C7 74°; C5-N6-C7-O8 7°; N6-C7-C9-C10 -98°", "energy_above_the_lowest_kcal_per_mol": 1.31}
{"conformer": "4", "shape": "C1-C2-N4-C5 173°; C2-N4-C5-N6 -66°; N4-C5-N6-C7 -70°; C5-N6-C7-O8 -10°; N6-C7-C9-C10 179°", "energy_above_the_lowest_kcal_per_mol": 2.21}

## CC(=O)NCc1ccc(C#N)cc1

{"conformer": "1", "shape": "C1-C2-N4-C5 177°; C2-N4-C5-C6 -89°; N4-C5-C6-C7 -104°", "energy_above_the_lowest_kcal_per_mol": 0.00}
{"conformer": "2", "shape": "C1-C2-N4-C5 -175°; C2-N4-C5-C6 89°; N4-C5-C6-C7 -72°", "energy_above_the_lowest_kcal_per_mol": 0.00}
{"conformer": "3", "shape": "C1-C2-N4-C5 180°; C2-N4-C5-C6 -93°; N4-C5-C6-C7 66°", "energy_above_the_lowest_kcal_per_mol": 0.02}